Isomers, calculated (isolated molecules, 298.15 K)

C4H4Cl2O (±0.014 eV):

| isomer | enthalpy above the lowest of these (eV) |
| --- | --- |
| O=C(/C=C/Cl)CCl | 0.000 |
| O=C=C(CCl)CCl | 0.127 |
| O=C=C(Cl)CCCl | 0.392 |

C9H12OS (±0.009 eV):

| isomer | enthalpy above the lowest of these (eV) |
| --- | --- |
| CC(C)[C@H]1O[C@@H]1c1cccs1 | 0.000 |
| CC(C)[C@H]1O[C@H]1c1cccs1 | 0.005 |

C13H26N2S (±0.011 eV):

| isomer | enthalpy above the lowest of these (eV) |
| --- | --- |
| CC(C)(C)[C@]12C[C@@H](CN)C[C@H]1[C@@H](S)CCN2 | 0.000 |
| CC(C)(C)[C@]12C[C@H](CN)C[C@H]1[C@H](S)CCN2 | 0.021 |
| CC(C)(C)[C@]12C[C@H](CN)C[C@H]1[C@@H](S)CCN2 | 0.038 |
| CC(C)(C)[C@]12C[C@H](CN)C[C@@H]1[C@@H](S)CCN2 | 0.571 |

C9H16S (±0.02 eV):

| isomer | enthalpy above the lowest of these (eV) |
| --- | --- |
| CS[C@H]1C[C@@H]2CCC[C@H]1C2 | 0.000 |
| C1CC[C@H]2CSC[C@@H]2CC1 | 0.050 |
| C=C[C@H]1SCC[C@@H]1C(C)C | 0.582 |
| C1CCS[C@H]2CC[C@H]2CC1 | 0.942 |

C5H8N2O3 (±0.009 eV):

| isomer | enthalpy above the lowest of these (eV) |
| --- | --- |
| C=C(C)C/C(=N\O)[N+](=O)[O-] | 0.000 |
| C=C(C)C/C(=N/O)[N+](=O)[O-] | 0.026 |

C12H9NO (±0.01 eV):

| isomer | enthalpy above the lowest of these (eV) |
| --- | --- |
| C#C/C=C\[C@H](O)c1ccc(C#N)cc1 | 0.000 |
| C#C/C=C/[C@H](O)c1ccc(C#N)cc1 | 0.031 |

C11H13NO2 (±0.01 eV):

| isomer | enthalpy above the lowest of these (eV) |
| --- | --- |
| Cc1ccc(/C=C/[C@H](O)C(N)=O)cc1 | 0.000 |
| Cc1ccc(/C=C\[C@H](O)C(N)=O)cc1 | 0.101 |

C14H18N2OS (±0.012 eV):

| isomer | enthalpy above the lowest of these (eV) |
| --- | --- |
| C(=N/c1ccccc1)/[C@H]1C[C@H]2CSCN[C@@H]2CO1 | 0.000 |
| C(=N/c1ccccc1)/[C@H]1C[C@@H]2CSCN[C@H]2CO1 | 0.195 |
| C(=N/c1ccccc1)/[C@H]1C[C@H]2CSCN[C@H]2CO1 | 0.263 |
| C(=N/c1ccccc1)/[C@H]1C[C@@H]2CSCN[C@@H]2CO1 | 0.363 |